**Acidities of COC(=O)C(N)CCF, computed (isolated molecules, 298.15 K, from a machine-learned potential, ±2 kJ/mol)**

ion formed,atom,deprotonation enthalpy (kJ/mol)
COC(=O)[C-](N)CCF,C,1532
COC(=O)C([NH-])CCF,N,1598